Bonds broken and formed (computed, gas phase, 298.15 K, bond dissociation enthalpies in kJ/mol, ±2 kJ/mol):

CC(=O)Oc1c[nH]c(Br)n1 + O -> CO + O=COc1c[nH]c(Br)n1
Broken: C-C in CC(=O)Oc1c[nH]c(Br)n1 400, O-H in O 496
Formed: C-O in CO 384, C-H in O=COc1c[nH]c(Br)n1 418
ΔH = 896 - 802 = 94 kJ/mol

CCC(=O)C=CCC#N + Cl -> CCCl + N#CCC=CC=O
Broken: C-C in CCC(=O)C=CCC#N 354, Cl-H in Cl 431
Formed: C-Cl in CCCl 354, C-H in N#CCC=CC=O 378
ΔH = 785 - 732 = 53 kJ/mol